## Reaction thermochemistry, computed (gas phase, 298.15 K, ±3 kJ/mol)

reaction                                                                                            type                                ΔH (kJ/mol)  Gibbs energy of reaction (kJ/mol)
COC(=O)C(O)C(=O)OCC(N)=O + chlorine (ClCl) ⇌ COC(=O)C(O)(Cl)C(=O)OCC(N)=O + hydrogen chloride (Cl)  chlorination of a saturated carbon  -108.9       -106.8
COC(=O)C(O)C(=O)OCC(N)=O ⇌ COC(=O)C(=O)C(=O)OCC(N)=O + hydrogen ([H][H])                            loss of hydrogen from the alcohol   116.9        78.6